Computed positions (Å), displacements from the relaxed shape (Å), forces (eV/Å, ±0.009) and work on the way back, half of force times distance (eV), a distorted molecule. Atoms in the order of the SMILES, hydrogens last

**OC/C=C/[C@@H]1C[C@@H]1F**

atom x y z dx dy dz Fx Fy Fz work
O1 0.781 -2.887 1.885 0.000 0.000 0.000 -0.935 0.224 0.388 0.000
C2 1.340 -1.750 1.294 -0.095 0.039 0.036 4.381 -2.199 -1.693 0.281
C3 0.636 -1.233 0.126 0.000 0.000 0.000 -1.022 0.571 -0.201 0.000
C4 0.188 0.025 0.102 0.000 0.000 0.000 -0.128 0.080 -0.222 0.000
C5 -0.608 0.600 -0.995 0.000 0.000 0.000 0.094 0.053 -0.027 0.000
C6 -0.366 2.054 -1.389 0.000 0.000 0.000 -0.042 0.016 -0.035 0.000
C7 -1.611 1.669 -0.685 0.000 0.000 0.000 0.055 -0.010 0.000 0.000
F8 -1.735 2.055 0.621 0.000 0.000 0.000 -0.008 0.004 -0.004 0.000
H9 -0.087 -2.584 2.159 0.000 0.000 0.000 -0.254 -0.434 0.236 0.000
H10 2.383 -2.190 0.905 0.000 0.000 0.000 -1.884 0.999 0.683 0.000
H11 1.652 -0.997 1.981 0.000 0.000 0.000 -0.276 0.750 0.742 0.000
H12 0.407 -1.912 -0.689 0.000 0.000 0.000 0.070 -0.037 0.081 0.000
H13 0.415 0.684 0.932 0.000 0.000 0.000 -0.057 -0.018 0.038 0.000
H14 -0.875 -0.083 -1.789 0.000 0.000 0.000 0.004 0.002 0.005 0.000
H15 -0.419 2.326 -2.431 0.000 0.000 0.000 -0.003 0.009 0.003 0.000
H16 0.366 2.584 -0.799 0.000 0.000 0.000 0.008 0.001 0.005 0.000
H17 -2.563 1.678 -1.194 0.000 0.000 0.000 -0.006 -0.009 -0.001 0.000

Sum of the work: 0.281 eV. Energy above the relaxed shape: 0.303 eV